Calculated bonds broken and formed (gas phase, 298.15 K, bond dissociation enthalpies in kcal/mol, ±0.5 kcal/mol):

CC(C)CN(C)C(=O)CBr + Br -> CBr + CC(C)CNC(=O)CBr: ΔH -3.4 kcal/mol
  broken: C-N in CC(C)CN(C)C(=O)CBr 88.8, Br-H in Br 87.2
  formed: C-Br in CBr 70.2, N-H in CC(C)CNC(=O)CBr 109.2

COCCCCC(=O)OC + O -> COC(=O)O + CCCCOC: ΔH -1.0 kcal/mol
  broken: C-C in COCCCCC(=O)OC 93.6, O-H in O 118.6
  formed: C-O in COC(=O)O 111.9, C-H in CCCCOC 101.3